Electron affinities of radicals (computed, isolated molecules, 298.15 K, ±0.02 eV)

radical: anion; electron affinity (eV)
N#C[C](O)CCCO: N#C[C-](O)CCCO; 1.072
N#C[C](O)CF: N#C[C-](O)CF; 1.818
N#CC([O])CF: N#CC([O-])CF; 3.217
N#CC([O])CCCO: N#CC([O-])CCCO; 3.446
N#CC([O])COC(F)(F)F: N#CC([O-])COC(F)(F)F; 3.456